Calculated bond dissociation enthalpy by substituent (isolated molecules, 298.15 K, ±0.5 kcal/mol):

substituent,molecule,product,bond dissociation enthalpy (kcal/mol)
dimethylphosphoryl,CP(C)(=O)CCCCC=O,CP(C)(=O)C[CH]CCC=O + [H],95.3
phosphono,O=CCCCCP(=O)(O)O,O=CCC[CH]CP(=O)(O)O + [H],95.8
bromo,O=CCCCCBr,O=CCC[CH]CBr + [H],96.1
hydroxymethyl,O=CCCCCCO,O=CCC[CH]CCO + [H],96.2
methylsulfonyl,CS(=O)(=O)CCCCC=O,CS(=O)(=O)C[CH]CCC=O + [H],96.8
methylthio,CSCCCCC=O,CSC[CH]CCC=O + [H],97.2
carbamoyl,NC(=O)CCCCC=O,NC(=O)C[CH]CCC=O + [H],97.3
mercapto,O=CCCCCS,O=CCC[CH]CS + [H],97.8
tert-butyl,CC(C)(C)CCCCC=O,CC(C)(C)C[CH]CCC=O + [H],97.9
formyl,O=CCCCCC=O,O=CC[CH]CCC=O + [H],97.9
chloro,O=CCCCCCl,O=CCC[CH]CCl + [H],98.1
dimethylamino,CN(C)CCCCC=O,CN(C)C[CH]CCC=O + [H],98.5
carboxy,O=CCCCCC(=O)O,O=CCC[CH]CC(=O)O + [H],98.5
H,CCCCC=O,C[CH]CCC=O + [H],98.6
isopropyl,CC(C)CCCCC=O,CC(C)C[CH]CCC=O + [H],98.7
aminomethyl,NCCCCCC=O,NCC[CH]CCC=O + [H],98.7
ethyl,CCCCCCC=O,CCC[CH]CCC=O + [H],98.7
hydroxy,O=CCCCCO,O=CCC[CH]CO + [H],98.8
cyclopropyl,O=CCCCCC1CC1,O=CCC[CH]CC1CC1 + [H],99.0
phenyl,O=CCCCCc1ccccc1,O=CCC[CH]Cc1ccccc1 + [H],99.0
methoxycarbonyl,COC(=O)CCCCC=O,COC(=O)C[CH]CCC=O + [H],99.1
vinyl,C=CCCCCC=O,C=CC[CH]CCC=O + [H],99.2
methyl,CCCCCC=O,CC[CH]CCC=O + [H],99.2
acetamido,CC(=O)NCCCCC=O,CC(=O)NC[CH]CCC=O + [H],99.3
amino,NCCCCC=O,NC[CH]CCC=O + [H],99.3
acetyl,CC(=O)CCCCC=O,CC(=O)C[CH]CCC=O + [H],99.3
benzyl,O=CCCCCCc1ccccc1,O=CCC[CH]CCc1ccccc1 + [H],99.4
nitro,O=CCCCC[N+](=O)[O-],O=CCC[CH]C[N+](=O)[O-] + [H],99.5
acetoxy,CC(=O)OCCCCC=O,CC(=O)OC[CH]CCC=O + [H],99.6
methylsulfonyloxy,CS(=O)(=O)OCCCCC=O,CS(=O)(=O)OC[CH]CCC=O + [H],99.8
trifluoromethyl,O=CCCCCC(F)(F)F,O=CCC[CH]CC(F)(F)F + [H],99.9
azidocarbonyl,[N-]=[N+]=NC(=O)CCCCC=O,[N-]=[N+]=NC(=O)C[CH]CCC=O + [H],100.0
peroxycarboxy,O=CCCCCC(=O)OO,O=CCC[CH]CC(=O)OO + [H],100.1
methoxy,COCCCCC=O,COC[CH]CCC=O + [H],100.1
nitrosooxy,O=CCCCCON=O,O=CCC[CH]CON=O + [H],100.1
ethynyl,C#CCCCCC=O,C#CC[CH]CCC=O + [H],100.2
cyano,N#CCCCCC=O,N#CC[CH]CCC=O + [H],100.2
fluoro,O=CCCCCF,O=CCC[CH]CF + [H],100.3